Molecules relaxed and distorted, calculated positions (Å). Atoms in the order of the SMILES, hydrogens last

NC(=O)[C@H]1C[C@H]1C(F)F:

8.5 kcal/mol higher:
atom x y z
N1 -0.952 0.573 2.306
C2 -0.626 0.773 1.017
O3 -0.339 1.849 0.543
C4 -0.703 -0.489 0.113
C5 -0.876 -0.321 -1.319
C6 0.412 -0.792 -0.795
C7 1.645 0.075 -0.883
F8 2.456 -0.221 0.096
F9 2.292 -0.199 -2.009
H10 -0.966 -0.374 2.694
H11 -0.760 1.347 2.914
H12 -1.154 -1.302 0.598
H13 -1.486 -0.939 -1.851
H14 -0.929 0.710 -1.667
H15 0.654 -1.808 -0.926
H16 1.405 1.137 -0.847

Relaxed:
atom x y z
N1 -0.929 0.566 2.301
C2 -0.632 0.755 0.988
O3 -0.344 1.849 0.537
C4 -0.715 -0.474 0.144
C5 -0.883 -0.286 -1.338
C6 0.417 -0.789 -0.812
C7 1.627 0.079 -0.870
F8 2.476 -0.248 0.147
F9 2.297 -0.172 -2.029
H10 -0.978 -0.356 2.688
H11 -0.772 1.339 2.922
H12 -1.188 -1.332 0.598
H13 -1.522 -0.976 -1.866
H14 -0.911 0.744 -1.663
H15 0.646 -1.838 -0.937
H16 1.415 1.141 -0.810

CC(=O)/C=C\[C@H](O)Cc1ccccc1:

Relaxed:
atom x y z
C1 -0.946 3.619 -2.658
C2 -0.619 2.554 -1.643
O3 -0.727 1.369 -1.906
C4 -0.164 3.042 -0.322
C5 -0.037 2.279 0.774
C6 -0.277 0.810 0.881
O7 -0.563 0.560 2.252
C8 0.959 0.021 0.422
C9 0.701 -1.457 0.493
C10 1.118 -2.216 1.586
C11 0.825 -3.575 1.661
C12 0.109 -4.190 0.642
C13 -0.316 -3.440 -0.452
C14 -0.025 -2.084 -0.524
H15 -1.274 3.159 -3.584
H16 -1.723 4.276 -2.270
H17 -0.064 4.235 -2.841
H18 0.045 4.102 -0.245
H19 0.283 2.745 1.699
H20 -1.121 0.519 0.252
H21 -0.671 -0.391 2.354
H22 1.798 0.295 1.063
H23 1.188 0.315 -0.601
H24 1.684 -1.739 2.376
H25 1.161 -4.150 2.513
H26 -0.116 -5.246 0.696
H27 -0.871 -3.914 -1.249
H28 -0.357 -1.497 -1.372

6.4 kcal/mol higher:
atom x y z
C1 -0.946 3.619 -2.658
C2 -0.619 2.554 -1.643
O3 -0.727 1.369 -1.906
C4 -0.148 3.127 -0.315
C5 -0.037 2.279 0.774
C6 -0.277 0.810 0.881
O7 -0.563 0.560 2.252
C8 0.959 0.021 0.422
C9 0.701 -1.457 0.493
C10 1.118 -2.216 1.586
C11 0.825 -3.575 1.661
C12 0.109 -4.190 0.642
C13 -0.316 -3.440 -0.452
C14 -0.025 -2.084 -0.524
H15 -1.274 3.159 -3.584
H16 -1.723 4.276 -2.270
H17 -0.064 4.235 -2.841
H18 0.045 4.102 -0.245
H19 0.283 2.745 1.699
H20 -1.121 0.519 0.252
H21 -0.671 -0.391 2.354
H22 1.798 0.295 1.063
H23 1.188 0.315 -0.601
H24 1.684 -1.739 2.376
H25 1.161 -4.150 2.513
H26 -0.116 -5.246 0.696
H27 -0.871 -3.914 -1.249
H28 -0.357 -1.497 -1.372